Enthalpies of isomers (calculated, gas phase, 298.15 K)

C3H7N3O2 (±0.008 eV)

isomer                         relative enthalpy (eV)
NC[C@@H]1N[C@H]1[N+](=O)[O-]   0.000
NC[C@@H]1N[C@@H]1[N+](=O)[O-]  0.139

C6H14FNO2S (±0.02 eV)

isomer                 relative enthalpy (eV)
CC(C)(C)CS(=O)(=O)NCF  0.000
CC(C)(C)CNS(=O)(=O)CF  0.362

C16H22N2O4 (±0.04 eV)

isomer                                                   relative enthalpy (eV)
COC(=O)[C@@H]1CCc2c(N)[nH]c(C(=O)OC3CCCCC3)c21           0.000
C[C@@H](O)[C@@H]1C[C@@H](C(=O)Oc2ccccc2)CCN[C@H]1C(N)=O  0.099
CC(C)(C)c1ccc(OC(=O)[C@H]2C[C@@H](/C=N/O)C2)c(N)c1O      2.597

C13H23NO3S2 (±0.013 eV)

isomer                                                relative enthalpy (eV)
C[C@@H]1CSC[C@@H]2[C@H]1CCCC[C@@]2(/C=N/O)S(C)(=O)=O  0.000
C[C@@H]1CSC[C@@H]2[C@@H]1CCCC[C@]2(/C=N\O)S(C)(=O)=O  0.085
C[C@@H]1CSC[C@H]2[C@@H]1CCCC[C@@]2(/C=N\O)S(C)(=O)=O  0.107
C[C@@H]1CSC[C@@H]2[C@H]1CCCC[C@@]2(/C=N\O)S(C)(=O)=O  0.156

C13H12N2 (±0.011 eV)

isomer                               relative enthalpy (eV)
N#Cc1ccc([C@H]2C=C[C@H](N)C=C2)cc1   0.000
N#Cc1ccc([C@H]2C=C[C@@H](N)C=C2)cc1  0.009

C9H6N2O2 (±0.02 eV)

isomer                      relative enthalpy (eV)
O=C(O)c1ccc2ncncc2c1        0.000
O=C(O)c1ncc2ccccc2n1        0.139
O=C(c1ccccc1)c1ncno1        2.169
N#Cc1cccc(/C=N/OC=O)c1      2.504
O=[N+]([O-])c1cccc2cnccc12  3.418

C7H14BrClNP (±0.009 eV)

isomer                        relative enthalpy (eV)
CP(C)[C@@]1(Cl)CNCC[C@@H]1Br  0.000
CP(C)[C@@]1(Cl)CNCC[C@H]1Br   0.203

C5H11F2NOSi (±0.009 eV)

isomer                  relative enthalpy (eV)
CO/C(CC(F)F)=N/C[SiH3]  0.000
CO/C(CC(F)F)=N\C[SiH3]  0.169